Reaction enthalpies from bond strengths (computed, gas phase, 298.15 K, bond dissociation enthalpies in kcal/mol, from a machine-learned potential, ±0.5 kcal/mol)

BrCCCC1CC1 + ammonia (N) → NCBr + ethylcyclopropane (CCC1CC1)
Broken: C-C in BrCCCC1CC1 90.4, N-H in ammonia (N) 107.2
Formed: C-N in NCBr 90.1, C-H in ethylcyclopropane (CCC1CC1) 101.4
ΔH = 197.6 - 191.5 = 6.1 kcal/mol